# Enthalpies of isomers (computed, gas phase, 298.15 K)

## C20H23F (±0.3 kcal/mol)

isomer,enthalpy above the lowest of these (kcal/mol)
C#Cc1ccccc1/C=C(/C)[C@@H]1[C@@H](/C=C\C)[C@@H](F)[C@@H]1CC,4.5
C#Cc1ccccc1/C=C(/C)[C@@H]1[C@H](/C=C/C)[C@@H](F)[C@H]1CC,3.7
C#Cc1ccccc1/C=C(/C)[C@@H]1[C@H](/C=C\C)[C@H](F)[C@H]1CC,3.4
C#Cc1ccccc1/C=C(/C)[C@@H]1[C@@H](/C=C/C)[C@H](F)[C@H]1CC,0.0

## C17H25NO2S2 (±0.3 kcal/mol)

isomer,enthalpy above the lowest of these (kcal/mol)
Cc1sncc1[C@@H](CO)CC[C@@H]1CS[C@H]2OC[C@H]3CCC[C@]312,1.0
Cc1sncc1[C@@H](CO)CC[C@H]1CS[C@@H]2OC[C@@H]3CCC[C@@]312,0.4
Cc1sncc1[C@@H](CO)CC[C@@H]1CS[C@@H]2OC[C@@H]3CCC[C@@]132,0.0

## C14H24N4O5S (±0.3 kcal/mol)

isomer,enthalpy above the lowest of these (kcal/mol)
O=C(O)[C@@H](O)C[C@@]12C[C@H](NC[C@H]3NCCS3)C[C@H]1NC[C@H]2[N+](=O)[O-],12.2
O=C(O)[C@@H](O)C[C@@]12C[C@@H](NC[C@H]3NCCS3)C[C@H]1NC[C@H]2[N+](=O)[O-],9.8
O=C(O)[C@@H](O)C[C@@]12C[C@H](NC[C@H]3NCCS3)C[C@@H]1NC[C@H]2[N+](=O)[O-],2.2
O=C(O)[C@@H](O)C[C@@]12C[C@@H](NC[C@H]3NCCS3)C[C@@H]1NC[C@H]2[N+](=O)[O-],0.0

## C5H9BO6S (±0.2 kcal/mol)

isomer,enthalpy above the lowest of these (kcal/mol)
CS(=O)(=O)C(=O)/C=C/[C@@H](O)B(O)O,1.2
CS(=O)(=O)C(=O)/C=C\[C@@H](O)B(O)O,0.0

## C16H16N2 (±0.3 kcal/mol)

isomer,enthalpy above the lowest of these (kcal/mol)
Nc1ccc(/C=C(\c2ccncc2)C2CC2)cc1,0.2
Nc1ccc(/C=C(/c2ccncc2)C2CC2)cc1,0.0

## C12H13FO2S (±0.7 kcal/mol)

isomer,enthalpy above the lowest of these (kcal/mol)
CS(=O)(=O)/C=C(/c1ccc(F)cc1)C1CC1,6.0
CS(=O)(=O)[C@@H]1C[C@@H]1/C=C/c1ccc(F)cc1,0.0